Computed positions (Å), molecules relaxed and distorted. Atoms in the order of the SMILES, hydrogens last

C=C(CC#N)CO/C=C/C

33.7 kcal/mol higher:
| atom | x (Å) | y (Å) | z (Å) |
| --- | --- | --- | --- |
| C1 | -0.223 | 2.543 | -1.446 |
| C2 | 0.305 | 1.402 | -1.242 |
| C3 | 1.242 | 0.568 | -2.139 |
| C4 | 1.618 | 1.438 | -3.332 |
| N5 | 1.878 | 2.109 | -4.277 |
| C6 | 0.044 | 0.594 | 0.044 |
| O7 | -0.377 | -0.708 | -0.239 |
| C8 | -0.728 | -1.588 | 0.717 |
| C9 | -0.591 | -1.269 | 1.944 |
| C10 | -0.977 | -2.264 | 3.065 |
| H11 | 0.058 | 3.143 | -2.288 |
| H12 | -0.911 | 3.010 | -0.770 |
| H13 | 0.850 | -0.226 | -2.466 |
| H14 | 2.195 | 0.333 | -1.596 |
| H15 | -0.761 | 1.126 | 0.583 |
| H16 | 0.925 | 0.509 | 0.625 |
| H17 | -0.947 | -2.543 | 0.344 |
| H18 | -0.290 | -0.327 | 2.377 |
| H19 | -1.766 | -2.028 | 3.688 |
| H20 | -0.098 | -2.513 | 3.683 |
| H21 | -1.260 | -3.240 | 2.523 |

Relaxed:
| atom | x (Å) | y (Å) | z (Å) |
| --- | --- | --- | --- |
| C1 | -0.210 | 2.558 | -1.445 |
| C2 | 0.308 | 1.355 | -1.208 |
| C3 | 1.260 | 0.647 | -2.140 |
| C4 | 1.615 | 1.435 | -3.315 |
| N5 | 1.887 | 2.075 | -4.240 |
| C6 | 0.001 | 0.599 | 0.046 |
| O7 | -0.428 | -0.703 | -0.317 |
| C8 | -0.698 | -1.547 | 0.716 |
| C9 | -0.622 | -1.291 | 2.023 |
| C10 | -0.948 | -2.332 | 3.049 |
| H11 | 0.045 | 3.121 | -2.331 |
| H12 | -0.902 | 3.004 | -0.744 |
| H13 | 0.815 | -0.293 | -2.464 |
| H14 | 2.176 | 0.386 | -1.605 |
| H15 | -0.773 | 1.109 | 0.623 |
| H16 | 0.900 | 0.516 | 0.671 |
| H17 | -1.002 | -2.515 | 0.341 |
| H18 | -0.322 | -0.315 | 2.379 |
| H19 | -1.756 | -2.002 | 3.704 |
| H20 | -0.087 | -2.547 | 3.682 |
| H21 | -1.257 | -3.263 | 2.576 |

C=C/C=C(/Cl)C(=O)c1ccc(C)cc1

10.6 kcal/mol higher:
| atom | x (Å) | y (Å) | z (Å) |
| --- | --- | --- | --- |
| C1 | -2.840 | 1.955 | 3.669 |
| C2 | -2.371 | 1.600 | 2.466 |
| C3 | -2.680 | 0.310 | 1.880 |
| C4 | -2.226 | -0.124 | 0.695 |
| Cl5 | -2.677 | -1.691 | 0.108 |
| C6 | -1.351 | 0.676 | -0.227 |
| O7 | -1.681 | 1.807 | -0.531 |
| C8 | -0.041 | -0.015 | -0.669 |
| C9 | 0.525 | -0.994 | -0.062 |
| C10 | 1.744 | -1.482 | -0.516 |
| C11 | 2.361 | -0.934 | -1.640 |
| C12 | 3.658 | -1.490 | -2.151 |
| C13 | 1.734 | 0.130 | -2.294 |
| C14 | 0.528 | 0.635 | -1.838 |
| H15 | -2.606 | 2.917 | 4.100 |
| H16 | -3.472 | 1.290 | 4.243 |
| H17 | -1.755 | 2.282 | 1.897 |
| H18 | -3.311 | -0.356 | 2.456 |
| H19 | 0.062 | -1.431 | 0.811 |
| H20 | 2.222 | -2.296 | 0.011 |
| H21 | 3.476 | -2.245 | -2.915 |
| H22 | 4.228 | -1.958 | -1.350 |
| H23 | 4.269 | -0.707 | -2.598 |
| H24 | 2.206 | 0.569 | -3.164 |
| H25 | 0.051 | 1.470 | -2.331 |

Relaxed:
| atom | x (Å) | y (Å) | z (Å) |
| --- | --- | --- | --- |
| C1 | -2.840 | 1.955 | 3.669 |
| C2 | -2.371 | 1.600 | 2.466 |
| C3 | -2.680 | 0.310 | 1.880 |
| C4 | -2.226 | -0.124 | 0.695 |
| Cl5 | -2.677 | -1.691 | 0.108 |
| C6 | -1.351 | 0.676 | -0.227 |
| O7 | -1.681 | 1.807 | -0.531 |
| C8 | -0.090 | 0.070 | -0.721 |
| C9 | 0.525 | -0.994 | -0.062 |
| C10 | 1.744 | -1.482 | -0.516 |
| C11 | 2.361 | -0.934 | -1.640 |
| C12 | 3.658 | -1.490 | -2.151 |
| C13 | 1.734 | 0.130 | -2.294 |
| C14 | 0.528 | 0.635 | -1.838 |
| H15 | -2.606 | 2.917 | 4.100 |
| H16 | -3.472 | 1.290 | 4.243 |
| H17 | -1.755 | 2.282 | 1.897 |
| H18 | -3.311 | -0.356 | 2.456 |
| H19 | 0.062 | -1.431 | 0.811 |
| H20 | 2.222 | -2.296 | 0.011 |
| H21 | 3.476 | -2.245 | -2.915 |
| H22 | 4.228 | -1.958 | -1.350 |
| H23 | 4.269 | -0.707 | -2.598 |
| H24 | 2.206 | 0.569 | -3.164 |
| H25 | 0.051 | 1.470 | -2.331 |

O=C[C@@H]1C[C@H]1c1ccco1

Relaxed:
| atom | x (Å) | y (Å) | z (Å) |
| --- | --- | --- | --- |
| O1 | -2.072 | 2.195 | 1.956 |
| C2 | -1.871 | 1.009 | 2.089 |
| C3 | -0.690 | 0.316 | 1.540 |
| C4 | 0.588 | 1.113 | 1.411 |
| C5 | -0.192 | 0.809 | 0.181 |
| C6 | 0.289 | -0.167 | -0.795 |
| C7 | 0.098 | -0.302 | -2.133 |
| C8 | 0.827 | -1.470 | -2.529 |
| C9 | 1.400 | -1.953 | -1.402 |
| O10 | 1.085 | -1.171 | -0.331 |
| H11 | -2.590 | 0.379 | 2.640 |
| H12 | -0.605 | -0.743 | 1.729 |
| H13 | 0.543 | 2.127 | 1.780 |
| H14 | 1.508 | 0.570 | 1.563 |
| H15 | -0.773 | 1.621 | -0.233 |
| H16 | -0.488 | 0.351 | -2.755 |
| H17 | 0.912 | -1.888 | -3.515 |
| H18 | 2.031 | -2.797 | -1.195 |

113.3 kcal/mol higher:
| atom | x (Å) | y (Å) | z (Å) |
| --- | --- | --- | --- |
| O1 | -1.970 | 2.323 | 2.000 |
| C2 | -1.865 | 0.978 | 2.003 |
| C3 | -0.720 | 0.413 | 1.627 |
| C4 | 0.495 | 1.152 | 1.443 |
| C5 | -0.341 | 0.678 | 0.207 |
| C6 | 0.325 | -0.180 | -0.719 |
| C7 | -0.040 | -0.328 | -1.959 |
| C8 | 0.880 | -1.385 | -2.375 |
| C9 | 1.335 | -2.160 | -1.363 |
| O10 | 1.049 | -1.210 | -0.381 |
| H11 | -2.593 | 0.537 | 2.616 |
| H12 | -0.706 | -0.670 | 1.587 |
| H13 | 0.335 | 2.072 | 1.692 |
| H14 | 1.554 | 0.637 | 1.684 |
| H15 | -0.831 | 1.464 | -0.083 |
| H16 | -0.557 | 0.457 | -2.752 |
| H17 | 0.913 | -1.980 | -3.382 |
| H18 | 2.082 | -2.784 | -1.129 |

CC(=O)ONC(=O)NC1CC1

Relaxed:
| atom | x (Å) | y (Å) | z (Å) |
| --- | --- | --- | --- |
| C1 | -0.393 | 2.689 | 2.748 |
| C2 | -0.184 | 1.520 | 1.844 |
| O3 | -0.741 | 0.458 | 1.890 |
| O4 | 0.769 | 1.816 | 0.909 |
| N5 | 0.877 | 0.833 | -0.087 |
| C6 | -0.233 | 0.889 | -0.966 |
| O7 | -0.951 | 1.856 | -1.061 |
| N8 | -0.357 | -0.237 | -1.723 |
| C9 | 0.520 | -1.360 | -1.673 |
| C10 | -0.101 | -2.711 | -1.832 |
| C11 | 0.415 | -2.286 | -0.486 |
| H12 | -0.849 | 2.354 | 3.672 |
| H13 | -1.060 | 3.385 | 2.243 |
| H14 | 0.547 | 3.199 | 2.940 |
| H15 | 0.954 | -0.073 | 0.362 |
| H16 | -1.010 | -0.151 | -2.482 |
| H17 | 1.506 | -1.215 | -2.096 |
| H18 | -1.172 | -2.741 | -1.958 |
| H19 | 0.454 | -3.453 | -2.384 |
| H20 | -0.316 | -2.029 | 0.264 |
| H21 | 1.326 | -2.741 | -0.125 |

234.9 kcal/mol higher:
| atom | x (Å) | y (Å) | z (Å) |
| --- | --- | --- | --- |
| C1 | -0.306 | 2.618 | 2.833 |
| C2 | -0.163 | 1.511 | 1.661 |
| O3 | -0.767 | 0.427 | 1.773 |
| O4 | 0.695 | 1.764 | 0.840 |
| N5 | 0.822 | 0.869 | -0.024 |
| C6 | -0.303 | 0.957 | -0.949 |
| O7 | -0.840 | 1.906 | -1.087 |
| N8 | -0.342 | -0.126 | -1.653 |
| C9 | 0.579 | -1.365 | -1.858 |
| C10 | -0.312 | -2.725 | -1.929 |
| C11 | 0.443 | -2.255 | -0.326 |
| H12 | -0.948 | 2.313 | 3.674 |
| H13 | -0.994 | 3.356 | 2.288 |
| H14 | 0.365 | 3.189 | 2.872 |
| H15 | 1.047 | -0.051 | 0.401 |
| H16 | -0.922 | -0.328 | -2.542 |
| H17 | 1.588 | -1.230 | -1.922 |
| H18 | -1.309 | -2.721 | -1.751 |
| H19 | 0.505 | -3.539 | -2.614 |
| H20 | -0.155 | -2.124 | 0.237 |
| H21 | 1.210 | -2.745 | -0.167 |